## Calculated conformers (isolated molecules, atoms numbered as in the SMILES, hydrogens last, ±0.4 kJ/mol)

### CS(=O)(=O)C(=O)C(=O)Cl

| conformer | shape | relative energy (kJ/mol) |
| --- | --- | --- |
| 1 | C1-S2-C5-O6 0°; S2-C5-C7-O8 0° | 0.00 |
| 2 | C1-S2-C5-O6 22°; S2-C5-C7-O8 126° | 5.27 |

### CS(=O)(=O)C(=O)C(=O)Oc1ccccc1

| conformer | shape | relative energy (kJ/mol) |
| --- | --- | --- |
| 1 | C1-S2-C5-O6 -8°; S2-C5-C7-O8 -159°; C5-C7-O9-C10 -175°; C7-O9-C10-C11 -56° | 0.00 |
| 2 | C1-S2-C5-O6 -108°; S2-C5-C7-O8 -57°; C5-C7-O9-C10 -178°; C7-O9-C10-C11 -110° | 4.89 |
| 3 | C1-S2-C5-O6 110°; S2-C5-C7-O8 54°; C5-C7-O9-C10 180°; C7-O9-C10-C11 76° | 5.61 |
| 4 | C1-S2-C5-O6 4°; S2-C5-C7-O8 -93°; C5-C7-O9-C10 -177°; C7-O9-C10-C11 -80° | 7.47 |

### CS(=O)(=O)C(=O)C(=O)c1cccs1

| conformer | shape | relative energy (kJ/mol) |
| --- | --- | --- |
| 1 | C1-S2-C5-O6 -113°; S2-C5-C7-O8 -50°; C5-C7-C9-C10 -2° | 0.00 |
| 2 | C1-S2-C5-O6 9°; S2-C5-C7-O8 -19°; C5-C7-C9-C10 -2° | 1.00 |
| 3 | C1-S2-C5-O6 -23°; S2-C5-C7-O8 -106°; C5-C7-C9-C10 0° | 1.05 |
| 4 | C1-S2-C5-O6 0°; S2-C5-C7-O8 2°; C5-C7-C9-C10 -180° | 2.18 |
| 5 | C1-S2-C5-O6 116°; S2-C5-C7-O8 39°; C5-C7-C9-C10 176° | 4.74 |

### C[S@](=O)C(=O)C(=O)C(=O)O

| conformer | shape | relative energy (kJ/mol) |
| --- | --- | --- |
| 1 | C1-S2-C4-O5 -67°; S2-C4-C6-O7 101°; C4-C6-C8-O9 -4°; C6-C8-O10-H14 0°; hydrogen bond O10-H···O7 2.15 Å | 0.00 |
| 2 | C1-S2-C4-O5 -53°; S2-C4-C6-O7 -115°; C4-C6-C8-O9 6°; C6-C8-O10-H14 1°; hydrogen bond O10-H···O7 2.18 Å | 4.39 |
| 3 | C1-S2-C4-O5 -65°; S2-C4-C6-O7 108°; C4-C6-C8-O9 -15°; C6-C8-O10-H14 -180° | 4.94 |
| 4 | C1-S2-C4-O5 -64°; S2-C4-C6-O7 -114°; C4-C6-C8-O9 -170°; C6-C8-O10-H14 -178° | 13.28 |

### C[S@](=O)C(=O)C(=O)C(F)F

| conformer | shape | relative energy (kJ/mol) |
| --- | --- | --- |
| 1 | C1-S2-C4-O5 -61°; S2-C4-C6-O7 109°; C4-C6-C8-F9 -20° | 0.00 |
| 2 | C1-S2-C4-O5 -62°; S2-C4-C6-O7 -119°; C4-C6-C8-F9 20° | 0.44 |
| 3 | C1-S2-C4-O5 118°; S2-C4-C6-O7 -15°; C4-C6-C8-F9 177° | 5.20 |
| 4 | C1-S2-C4-O5 -87°; S2-C4-C6-O7 -69°; C4-C6-C8-F9 -162° | 10.39 |

### C[S@](=O)C(=O)C(=O)C(N)=O

| conformer | shape | relative energy (kJ/mol) |
| --- | --- | --- |
| 1 | C1-S2-C4-O5 -67°; S2-C4-C6-O7 101°; C4-C6-C8-N9 175°; C6-C8-N9-H14 -177° | 0.00 |
| 2 | C1-S2-C4-O5 -53°; S2-C4-C6-O7 -115°; C4-C6-C8-N9 -174°; C6-C8-N9-H14 178° | 4.09 |